**Conformers (calculated, isolated molecules, atoms numbered as in the SMILES, hydrogens last, machine-learned potential, ±0.4 kJ/mol)**

Br[C@H]1CCc2nnccc2C1:

conformer: shape, relative energy (kJ/mol)
- 1: differs in other angles, 0.00
- 2: differs in other angles, 0.25
- 3: differs in other angles, 14.50

Br[C@H]1CN(CCCNC2CCCC2)[C@@H]2NCSC[C@@H]12:

- 1: C3-N4-C5-C6 -70°; N4-C5-C6-C7 -177°; C5-C6-C7-N8 -63°; C6-C7-N8-C9 -176°; C7-N8-C9-C10 -71°; N4 on C14 equatorial; C2 on C19 equatorial, 0.00
- 2: C3-N4-C5-C6 -68°; N4-C5-C6-C7 -179°; C5-C6-C7-N8 -58°; C6-C7-N8-C9 -52°; C7-N8-C9-C10 -65°; N4 on C14 equatorial; C2 on C19 equatorial, 1.64
- 3: C3-N4-C5-C6 54°; N4-C5-C6-C7 63°; C5-C6-C7-N8 173°; C6-C7-N8-C9 173°; C7-N8-C9-C10 70°; N4 on C14 equatorial; C2 on C19 equatorial, 8.18
- 4: C3-N4-C5-C6 -68°; N4-C5-C6-C7 -175°; C5-C6-C7-N8 -174°; C6-C7-N8-C9 -167°; C7-N8-C9-C10 65°; N4 on C14 equatorial; C2 on C19 equatorial, 9.59
- 5: C3-N4-C5-C6 -68°; N4-C5-C6-C7 -176°; C5-C6-C7-N8 -176°; C6-C7-N8-C9 107°; C7-N8-C9-C10 62°; N4 on C14 equatorial; C2 on C19 equatorial, 12.82

Br[C@H]1CNC[C@@H]2CCCC[C@H]21:

- 1: differs in other angles, 0.00
- 2: differs in other angles, 0.08
- 3: differs in other angles, 20.76
- 4: differs in other angles, 21.03
- 5: differs in other angles, 26.92

Br[C@H]1CNC[C@@H]2CCCC[C@@H]21:

- 1: Br1 on C2 equatorial; C7 on C6 axial; C10 on C11 equatorial; C5 on C6 equatorial; C2 on C11 axial, 0.00
- 2: differs in other angles, 22.67
- 3: differs in other angles, 29.09
- 4: differs in other angles, 29.85
- 5: differs in other angles, 31.42

Br[C@H]1CNCC[C@H]1/C=C/[C@H]1NCC[C@@H]2CCNC[C@@H]21:

- 1: C6-C7-C8-C9 -124°; C8-C9-C10-N11 -126°, 0.00
- 2: C6-C7-C8-C9 3°; C8-C9-C10-N11 136°, 0.70
- 3: C6-C7-C8-C9 -126°; C8-C9-C10-N11 6°, 1.64
- 4: C6-C7-C8-C9 -123°; C8-C9-C10-N11 126°, 3.27
- 5: C6-C7-C8-C9 -117°; C8-C9-C10-N11 113°, 9.67

Br[C@H]1CNCC[C@H]1/C=C/[C@@H]1NCC[C@H]2CCNC[C@H]21:

- 1: C6-C7-C8-C9 1°; C8-C9-C10-N11 -5°, 0.00
- 2: C6-C7-C8-C9 -120°; C8-C9-C10-N11 -126°, 2.05
- 3: C6-C7-C8-C9 -127°; C8-C9-C10-N11 -130°, 3.85
- 4: C6-C7-C8-C9 138°; C8-C9-C10-N11 -128°, 5.96